Conformers, computed (gas phase, atoms numbered as in the SMILES, hydrogens last, from a machine-learned potential, ±0.4 kJ/mol):

O=C[C@H](/C=C/CF)c1ccco1:

conformer,shape,ΔE (kJ/mol)
1,O1-C2-C3-C4 -112°; C2-C3-C4-C5 113°; C4-C5-C6-F7 -1°; C2-C3-C8-C9 122°,0.00
2,O1-C2-C3-C4 -98°; C2-C3-C4-C5 -120°; C4-C5-C6-F7 1°; C2-C3-C8-C9 -125°,1.73
3,O1-C2-C3-C4 -115°; C2-C3-C4-C5 107°; C4-C5-C6-F7 0°; C2-C3-C8-C9 -112°,2.01
4,O1-C2-C3-C4 -4°; C2-C3-C4-C5 -139°; C4-C5-C6-F7 -122°; C2-C3-C8-C9 70°,2.11
5,O1-C2-C3-C4 -107°; C2-C3-C4-C5 -106°; C4-C5-C6-F7 -123°; C2-C3-C8-C9 9°,4.04

O=C[C@H](/C=C/CO)CCO:

conformer,shape,ΔE (kJ/mol)
1,O1-C2-C3-C4 117°; C2-C3-C4-C5 113°; C4-C5-C6-O7 5°; C5-C6-O7-H17 64°; C2-C3-C8-C9 -176°,0.00
2,O1-C2-C3-C4 126°; C2-C3-C4-C5 113°; C4-C5-C6-O7 -124°; C5-C6-O7-H17 -171°; C2-C3-C8-C9 84°; hydrogen bond O10-H···O1 2.12 Å,1.09
3,O1-C2-C3-C4 121°; C2-C3-C4-C5 -114°; C4-C5-C6-O7 -121°; C5-C6-O7-H17 57°; C2-C3-C8-C9 -82°; hydrogen bond O10-H···O1 2.19 Å,2.71
4,O1-C2-C3-C4 -92°; C2-C3-C4-C5 -113°; C4-C5-C6-O7 -120°; C5-C6-O7-H17 58°; C2-C3-C8-C9 -68°,2.88
5,O1-C2-C3-C4 -14°; C2-C3-C4-C5 129°; C4-C5-C6-O7 4°; C5-C6-O7-H17 60°; C2-C3-C8-C9 71°,3.67

O=C[C@H](/C=C\CO)CCO:

conformer,shape,ΔE (kJ/mol)
1,O1-C2-C3-C4 4°; C2-C3-C4-C5 130°; C4-C5-C6-O7 90°; C5-C6-O7-H17 56°; C2-C3-C8-C9 -172°; hydrogen bond O10-H···O7 1.90 Å,0.00
2,O1-C2-C3-C4 132°; C2-C3-C4-C5 -32°; C4-C5-C6-O7 -105°; C5-C6-O7-H17 79°; C2-C3-C8-C9 81°; hydrogen bond O7-H···O10 1.90 Å; hydrogen bond O10-H···O1 2.03 Å,0.15
3,O1-C2-C3-C4 -4°; C2-C3-C4-C5 -49°; C4-C5-C6-O7 6°; C5-C6-O7-H17 56°; C2-C3-C8-C9 70°; hydrogen bond O7-H···O1 1.81 Å; hydrogen bond O10-H···O7 1.84 Å,6.86
4,O1-C2-C3-C4 129°; C2-C3-C4-C5 -69°; C4-C5-C6-O7 -105°; C5-C6-O7-H17 58°; C2-C3-C8-C9 179°; hydrogen bond O7-H···O10 2.01 Å,12.32
5,O1-C2-C3-C4 -87°; C2-C3-C4-C5 81°; C4-C5-C6-O7 3°; C5-C6-O7-H17 -66°; C2-C3-C8-C9 -174°; hydrogen bond O7-H···O1 1.94 Å,12.39

O=C[C@H](/C=C/CO)OC(F)(F)F:

conformer,shape,ΔE (kJ/mol)
1,O1-C2-C3-C4 -84°; C2-C3-C4-C5 -115°; C4-C5-C6-O7 0°; C5-C6-O7-H19 180°; C2-C3-O8-C9 -83°,0.00
2,O1-C2-C3-C4 -77°; C2-C3-C4-C5 -120°; C4-C5-C6-O7 -122°; C5-C6-O7-H19 59°; C2-C3-O8-C9 -87°,1.17
3,O1-C2-C3-C4 -85°; C2-C3-C4-C5 21°; C4-C5-C6-O7 5°; C5-C6-O7-H19 69°; C2-C3-O8-C9 -85°,4.05
4,O1-C2-C3-C4 -84°; C2-C3-C4-C5 22°; C4-C5-C6-O7 0°; C5-C6-O7-H19 178°; C2-C3-O8-C9 -85°,4.46
5,O1-C2-C3-C4 -80°; C2-C3-C4-C5 -119°; C4-C5-C6-O7 -126°; C5-C6-O7-H19 -170°; C2-C3-O8-C9 -86°,4.74

O=C[C@H](/C=C\CO)OC(F)(F)F:

conformer,shape,ΔE (kJ/mol)
1,O1-C2-C3-C4 -75°; C2-C3-C4-C5 84°; C4-C5-C6-O7 -2°; C5-C6-O7-H19 -67°; C2-C3-O8-C9 -89°; hydrogen bond O7-H···O1 1.95 Å,0.00
2,O1-C2-C3-C4 -65°; C2-C3-C4-C5 87°; C4-C5-C6-O7 -96°; C5-C6-O7-H19 64°; C2-C3-O8-C9 -90°; hydrogen bond O7-H···O1 2.06 Å,5.34
3,O1-C2-C3-C4 -31°; C2-C3-C4-C5 118°; C4-C5-C6-O7 19°; C5-C6-O7-H19 67°; C2-C3-O8-C9 -137°,14.82

O=C[C@H](/C=C\CO)c1ccncc1:

conformer,shape,ΔE (kJ/mol)
1,O1-C2-C3-C4 -85°; C2-C3-C4-C5 82°; C4-C5-C6-O7 2°; C5-C6-O7-H20 -66°; C2-C3-C8-C9 63°; hydrogen bond O7-H···O1 1.94 Å,0.00
2,O1-C2-C3-C4 -21°; C2-C3-C4-C5 70°; C4-C5-C6-O7 -106°; C5-C6-O7-H20 60°; C2-C3-C8-C9 64°; hydrogen bond O7-H···O1 2.10 Å,1.51
3,O1-C2-C3-C4 -62°; C2-C3-C4-C5 87°; C4-C5-C6-O7 -96°; C5-C6-O7-H20 62°; C2-C3-C8-C9 -119°; hydrogen bond O7-H···O1 2.06 Å,2.61
4,O1-C2-C3-C4 7°; C2-C3-C4-C5 137°; C4-C5-C6-O7 43°; C5-C6-O7-H20 53°; C2-C3-C8-C9 61°,6.57